**Conformers, calculated (gas phase, atoms numbered as in the SMILES, hydrogens last, ±0.004 eV)**

C=C(C)[C@@H](CC=O)COc1ccccc1

conformer  shape                                                                                        relative energy (eV)
1          C1-C2-C4-C5 113°; C2-C4-C5-C6 -166°; C4-C5-C6-O7 4°; C2-C4-C8-O9 -78°; C4-C8-O9-C10 179°     0.000
2          C1-C2-C4-C5 128°; C2-C4-C5-C6 -57°; C4-C5-C6-O7 124°; C2-C4-C8-O9 174°; C4-C8-O9-C10 178°    0.009
3          C1-C2-C4-C5 109°; C2-C4-C5-C6 -163°; C4-C5-C6-O7 1°; C2-C4-C8-O9 54°; C4-C8-O9-C10 -178°     0.027
4          C1-C2-C4-C5 119°; C2-C4-C5-C6 -166°; C4-C5-C6-O7 -141°; C2-C4-C8-O9 173°; C4-C8-O9-C10 175°  0.029
5          C1-C2-C4-C5 129°; C2-C4-C5-C6 -59°; C4-C5-C6-O7 121°; C2-C4-C8-O9 173°; C4-C8-O9-C10 -77°    0.033

C=C(C)[C@@H](CC=O)C[S@@](C)=O

conformer  shape                                                                                       relative energy (eV)
1          C1-C2-C4-C5 -15°; C2-C4-C5-C6 -165°; C4-C5-C6-O7 3°; C2-C4-C8-S9 -53°; C4-C8-S9-C10 -174°   0.000
2          C1-C2-C4-C5 117°; C2-C4-C5-C6 -145°; C4-C5-C6-O7 29°; C2-C4-C8-S9 177°; C4-C8-S9-C10 -61°   0.023
3          C1-C2-C4-C5 124°; C2-C4-C5-C6 -54°; C4-C5-C6-O7 123°; C2-C4-C8-S9 170°; C4-C8-S9-C10 -170°  0.036
4          C1-C2-C4-C5 145°; C2-C4-C5-C6 -166°; C4-C5-C6-O7 3°; C2-C4-C8-S9 -56°; C4-C8-S9-C10 -174°   0.039
5          C1-C2-C4-C5 120°; C2-C4-C5-C6 -172°; C4-C5-C6-O7 19°; C2-C4-C8-S9 -82°; C4-C8-S9-C10 -179°  0.054

C=C(C)[C@@H](CC=O)C[S@](C)=O

conformer  shape                                                                                       relative energy (eV)
1          C1-C2-C4-C5 128°; C2-C4-C5-C6 -56°; C4-C5-C6-O7 124°; C2-C4-C8-S9 63°; C4-C8-S9-C10 169°    0.000
2          C1-C2-C4-C5 119°; C2-C4-C5-C6 -150°; C4-C5-C6-O7 23°; C2-C4-C8-S9 178°; C4-C8-S9-C10 -179°  0.004
3          C1-C2-C4-C5 124°; C2-C4-C5-C6 -58°; C4-C5-C6-O7 123°; C2-C4-C8-S9 155°; C4-C8-S9-C10 176°   0.026
4          C1-C2-C4-C5 105°; C2-C4-C5-C6 -78°; C4-C5-C6-O7 -13°; C2-C4-C8-S9 161°; C4-C8-S9-C10 -179°  0.027
5          C1-C2-C4-C5 125°; C2-C4-C5-C6 -169°; C4-C5-C6-O7 5°; C2-C4-C8-S9 -103°; C4-C8-S9-C10 -178°  0.037

C=C(C)[C@@H](CC=O)C[Si](C)(C)C

conformer  shape                                                                                         relative energy (eV)
1          C1-C2-C4-C5 116°; C2-C4-C5-C6 -54°; C4-C5-C6-O7 125°; C2-C4-C8-Si9 60°; C4-C8-Si9-C10 45°     0.000
2          C1-C2-C4-C5 113°; C2-C4-C5-C6 -167°; C4-C5-C6-O7 -122°; C2-C4-C8-Si9 61°; C4-C8-Si9-C10 164°  0.017
3          C1-C2-C4-C5 109°; C2-C4-C5-C6 -72°; C4-C5-C6-O7 -16°; C2-C4-C8-Si9 63°; C4-C8-Si9-C10 165°    0.036
4          C1-C2-C4-C5 -94°; C2-C4-C5-C6 -160°; C4-C5-C6-O7 7°; C2-C4-C8-Si9 74°; C4-C8-Si9-C10 170°     0.049
5          C1-C2-C4-C5 122°; C2-C4-C5-C6 -52°; C4-C5-C6-O7 126°; C2-C4-C8-Si9 172°; C4-C8-Si9-C10 -40°   0.050

C=C(C)[C@@H](CC=O)Cc1ccc(C)cc1

conformer  shape                                                                                      relative energy (eV)
1          C1-C2-C4-C5 124°; C2-C4-C5-C6 -56°; C4-C5-C6-O7 123°; C2-C4-C8-C9 172°; C4-C8-C9-C10 102°  0.000
2          C1-C2-C4-C5 -20°; C2-C4-C5-C6 -167°; C4-C5-C6-O7 5°; C2-C4-C8-C9 -76°; C4-C8-C9-C10 80°    0.007
3          C1-C2-C4-C5 -45°; C2-C4-C5-C6 -162°; C4-C5-C6-O7 4°; C2-C4-C8-C9 61°; C4-C8-C9-C10 79°     0.012
4          C1-C2-C4-C5 126°; C2-C4-C5-C6 -55°; C4-C5-C6-O7 124°; C2-C4-C8-C9 60°; C4-C8-C9-C10 77°    0.015
5          C1-C2-C4-C5 -112°; C2-C4-C5-C6 59°; C4-C5-C6-O7 98°; C2-C4-C8-C9 170°; C4-C8-C9-C10 100°   0.044

C=C(C)[C@@H](CF)CC=O

conformer  shape                                                                   relative energy (eV)
1          C1-C2-C4-C5 114°; C2-C4-C5-F6 73°; C2-C4-C7-C8 162°; C4-C7-C8-O9 -2°    0.000
2          C1-C2-C4-C5 127°; C2-C4-C5-F6 -55°; C2-C4-C7-C8 163°; C4-C7-C8-O9 -1°   0.040
3          C1-C2-C4-C5 130°; C2-C4-C5-F6 75°; C2-C4-C7-C8 78°; C4-C7-C8-O9 15°     0.048
4          C1-C2-C4-C5 124°; C2-C4-C5-F6 -58°; C2-C4-C7-C8 56°; C4-C7-C8-O9 -130°  0.052
5          C1-C2-C4-C5 -7°; C2-C4-C5-F6 -175°; C2-C4-C7-C8 90°; C4-C7-C8-O9 7°     0.054